## Calculated enthalpies of isomers (gas phase, 298.15 K, ±0.3 kcal/mol)

### C14H21FN2O2

isomer	ΔH relative to the lowest isomer listed (kcal/mol)
C[C@@H]1CCC[C@@]2(OCCc3nnc(F)o3)CC[C@@H]2C1	2.8
C[C@@H]1CCC[C@]2(OCCc3nnc(F)o3)CC[C@H]2C1	2.1
C[C@@H]1CCC[C@@]2(OCCc3nnc(F)o3)CC[C@H]2C1	2.0
C[C@@H]1CCC[C@]2(OCCc3nnc(F)o3)CC[C@@H]2C1	0.0

### C13H15BN4O6

isomer	ΔH relative to the lowest isomer listed (kcal/mol)
O=C([C@@H](CO)C[C@H](B(O)O)c1ccnc([N+](=O)[O-])c1)n1cccn1	2.7
O=C([C@@H](CO)C[C@@H](B(O)O)c1ccnc([N+](=O)[O-])c1)n1cccn1	0.0